**Calculated geometry and vibrations of FC(F)(F)c1ccc([C@@H]2C=C[C@H](Br)C=C2)cc1, C13H10BrF3 (gas phase, Å, at the energy minimum)**

Frequencies (harmonic, cm-1): 7, 24, 30, 56, 99, 133, 176, 203, 220, 267, 283, 324, 399, 406, 413, 439, 465, 537, 551, 576, 585, 598, 614, 644, 698, 750, 770, 772, 799, 854, 862, 876, 898, 929, 975, 989, 996, 997, 1000, 1025, 1037, 1091, 1122, 1129, 1170, 1176, 1187, 1204, 1207, 1217, 1223, 1257, 1339, 1353, 1356, 1359, 1378, 1418, 1440, 1451, 1556, 1630, 1666, 1678, 1722, 3017, 3112, 3168, 3169, 3174, 3178, 3192, 3194, 3209, 3210
Zero-point energy: 521.7 kJ/mol
Entropy at 298.15 K (vibrations below 60 cm^-1 counted as 60): 516.5 J/(mol K)
Rotational constants (GHz): 0.750, 0.153, 0.136

27
FC(F)(F)c1ccc([C@@H]2C=C[C@H](Br)C=C2)cc1 C13H10BrF3
F 1.6295 4.2633 -1.5729
C 1.4696 4.0489 -0.2629
F 2.6121 4.3952 0.3409
F 0.5330 4.9124 0.1593
C 1.0872 2.6299 0.0318
C 1.4254 2.0659 1.2546
C 1.0316 0.7634 1.5416
C 0.3019 0.0228 0.6168
C -0.1338 -1.4019 0.9213
C 0.4952 -2.3574 -0.0494
C -0.1974 -3.0952 -0.9180
C -1.6781 -3.0528 -0.9973
Br -2.1818 -2.2961 -2.7764
C -2.3276 -2.2316 0.0538
C -1.6310 -1.4976 0.9222
C -0.0321 0.6020 -0.6085
C 0.3561 1.9002 -0.9019
H 1.9960 2.6353 1.9736
H 1.2967 0.3216 2.4933
H 0.2303 -1.6380 1.9264
H 1.5765 -2.4160 -0.0401
H 0.3124 -3.7499 -1.6116
H -2.1114 -4.0469 -1.0618
H -3.4086 -2.2424 0.0865
H -2.1536 -0.9091 1.6658
H -0.5973 0.0303 -1.3344
H 0.0990 2.3438 -1.8527